Reaction enthalpies from bond strengths, computed (gas phase, 298.15 K, bond dissociation enthalpies in kcal/mol, machine-learned potential, ±0.5 kcal/mol)

CC(C)N1CCOC(N)C1 + Br -> CC(C)N1CCOC(Br)C1 + N: ΔH 0.4 kcal/mol
  broken: C-N in CC(C)N1CCOC(N)C1 91.0, Br-H in Br 87.2
  formed: C-Br in CC(C)N1CCOC(Br)C1 70.6, N-H in N 107.2